# Calculated acidities (gas phase, 298.15 K, machine-learned potential, ±0.02 eV)

## O=CCC=CC1CCC1

ion formed	atom	deprotonation enthalpy (eV)
O=C[CH-]C=CC1CCC1	C	15.170

## O=NOC=CCO

ion formed	atom	deprotonation enthalpy (eV)
O=NOC=CC[O-]	O	15.870

## O=NOC=CC[N+](=O)[O-]

ion formed	atom	deprotonation enthalpy (eV)
O=NOC=C[CH-][N+](=O)[O-]	C	14.603